Calculated electron affinities of radicals (isolated molecules, 298.15 K, machine-learned potential, ±0.02 eV)

| radical | anion | electron affinity (eV) |
| --- | --- | --- |
| CC(=O)N1CC1C[NH] | CC(=O)N1CC1C[NH-] | 1.240 |
| C=CCC1CN1[CH]C#N | C=CCC1CN1[CH-]C#N | 1.320 |
| CC(=O)CC1CN1[O] | CC(=O)CC1CN1[O-] | 1.647 |
| [CH2]C(=O)NN1CC1 | [CH2-]C(=O)NN1CC1 | 1.714 |
| [CH2]C(=O)CN1CC1 | [CH2-]C(=O)CN1CC1 | 1.868 |
| [CH2]C(=O)N1CC1CN | [CH2-]C(=O)N1CC1CN | 1.972 |
| CC(=O)N1C[C]1C=O | CC(=O)N1C[C-]1C=O | 2.100 |
| CC(=O)[N]N1CC1 | CC(=O)[N-]N1CC1 | 2.173 |
| CC(=O)[CH]C1CN1O | CC(=O)[CH-]C1CN1O | 2.174 |
| [CH2]C(=O)NN1CC1CO | [CH2-]C(=O)NN1CC1CO | 2.175 |
| [CH2]C(=O)C1CN1Br | [CH2-]C(=O)C1CN1Br | 2.302 |
| [CH2]C(=O)N1CC1C=O | [CH2-]C(=O)N1CC1C=O | 2.307 |
| [CH2]C(=O)CC1CN1O | [CH2-]C(=O)CC1CN1O | 2.465 |
| CC(=O)[N]N1CC1CO | CC(=O)[N-]N1CC1CO | 2.637 |
| CC(=O)NN1CC1C[O] | CC(=O)NN1CC1C[O-] | 2.930 |